# Bond strengths of O=P(O)(O)OP(=O)(O)OCOC(F)(F)F, computed (gas phase, 298.15 K, ±3 kJ/mol)

bond: radicals formed | bond dissociation enthalpy (kJ/mol)
C-O: [O]P(=O)(O)OP(=O)(O)O + [CH2]OC(F)(F)F | 412
C-O: [O]COP(=O)(O)OP(=O)(O)O + F[C](F)F | 416
C-O: [CH2]OP(=O)(O)OP(=O)(O)O + [O]C(F)(F)F | 429
C-H: O=P(O)(O)OP(=O)(O)O[CH]OC(F)(F)F + [H] | 430
O-P: O=[P](O)OP(=O)(O)O + [O]COC(F)(F)F | 474
O-H: [O]P(=O)(O)OP(=O)(O)OCOC(F)(F)F + [H] | 501
O-P: [O]P(=O)(O)O + O=[P](O)OCOC(F)(F)F | 515
O-H: [O]P(=O)(OCOC(F)(F)F)OP(=O)(O)O + [H] | 519
O-P: O=[P](O)O + [O]P(=O)(O)OCOC(F)(F)F | 524
C-F: O=P(O)(O)OP(=O)(O)OCO[C](F)F + [F] | 533
O-P: O=[P](O)OP(=O)(O)OCOC(F)(F)F + [OH] | 533
O-P: O=[P](OCOC(F)(F)F)OP(=O)(O)O + [OH] | 540